**Calculated tautomers (gas phase, 298.15 K, from a machine-learned potential, ±2 kJ/mol)**

tautomer A: tautomer B, ΔH (A to B) (kJ/mol), ΔG (A to B) (kJ/mol), B at equilibrium (%)
NCNc1cccc(O)c1: NCN=C1C=CC=C(O)C1, 95, 93, <1
NCNc1cccc(O)c1: NCN=C1C=CCC(=O)C1, 76, 73, <1
NCNc1cccc(O)c1: NCNC1=CC(=O)C=CC1, 49, 47, <1
NCNc1cccc(O)c1: NCN=C1C=CCC(O)=C1, 86, 84, <1
NCc1cccc(NCC(N)=O)c1: N=C(O)CNc1cccc(CN)c1, 52, 53, <1
NCc1cccc(NCC(N)=O)c1: NCc1cccc(NC=C(N)O)c1, 87, 87, <1
NCc1cccc(NCC(N)=O)c1: NCc1cccc(N=CC(N)O)c1, 91, 91, <1
NCc1cccc(NCC=O)c1: NCc1cccc(N=CCO)c1, 18, 19, <1
NCc1cccc(NCC=O)c1: NCc1cccc(NC=CO)c1, 27, 23, <1
NCc1cccc(NC[N+](=O)[O-])c1: NCc1cccc(NC=[N+]([O-])O)c1, 45, 41, <1
Nc1cccc(NCC(=O)O)c1: Nc1cccc(NC=C(O)O)c1, 89, 90, <1
Nc1cccc(NCC(=O)O)c1: Nc1cccc(N=CC(O)O)c1, 90, 90, <1
O=C(O)CNc1cccc(CO)c1: OCc1cccc(N=CC(O)O)c1, 93, 93, <1
O=C(O)CNc1cccc(CO)c1: OCc1cccc(NC=C(O)O)c1, 92, 92, <1